**Computed conformers of CO[C@]1(C=O)C[C@]23C[C@@H](CN)[C@@H](O)S[C@@H]2CO[C@@]31C (isolated molecules, atoms numbered as in the SMILES, hydrogens last, from a machine-learned potential, ±0.004 eV)**

{"conformer": "1", "shape": "C1-O2-C3-C4 -72°; O2-C3-C4-O5 -180°; C8-C9-C10-N11 61°; C9-C10-N11-H31 166°; C9-C12-O13-H34 -35°; C6 on C7 axial; C18 on C7 equatorial; C10 on C9 equatorial; O13 on C12 axial; C16 on C15 equatorial; hydrogen bond O13-H···N11 1.89 Å", "delta_e_ev": 0.000}
{"conformer": "2", "shape": "C1-O2-C3-C4 70°; O2-C3-C4-O5 -152°; C8-C9-C10-N11 61°; C9-C10-N11-H31 -77°; C9-C12-O13-H34 -35°; C6 on C7 axial; C18 on C7 equatorial; C10 on C9 equatorial; O13 on C12 axial; C16 on C15 equatorial; hydrogen bond O13-H···N11 1.89 Å", "delta_e_ev": 0.030}
{"conformer": "3", "shape": "C1-O2-C3-C4 -72°; O2-C3-C4-O5 179°; C8-C9-C10-N11 177°; C9-C10-N11-H31 159°; C9-C12-O13-H34 173°; C6 on C7 axial; C18 on C7 equatorial; C10 on C9 equatorial; O13 on C12 axial; C16 on C15 equatorial", "delta_e_ev": 0.053}
{"conformer": "4", "shape": "C1-O2-C3-C4 69°; O2-C3-C4-O5 -152°; C8-C9-C10-N11 177°; C9-C10-N11-H31 -85°; C9-C12-O13-H34 173°; C6 on C7 axial; C18 on C7 equatorial; C10 on C9 equatorial; O13 on C12 axial; C16 on C15 equatorial", "delta_e_ev": 0.079}
{"conformer": "5", "shape": "C1-O2-C3-C4 -72°; O2-C3-C4-O5 -180°; C8-C9-C10-N11 -65°; C9-C10-N11-H31 -55°; C9-C12-O13-H34 176°; C6 on C7 axial; C18 on C7 equatorial; C10 on C9 equatorial; O13 on C12 axial; C16 on C15 equatorial", "delta_e_ev": 0.088}